**Conformers, calculated (gas phase, atoms numbered as in the SMILES, hydrogens last, ±0.4 kJ/mol)**

COc1cc(O)cc(OC(F)(F)F)c1:

conformer: shape | ΔE (kJ/mol)
1: C1-O2-C3-C4 179°; C4-C5-O6-H19 0°; C7-C8-O9-C10 1°; C8-O9-C10-F11 61° | 0.0
2: C1-O2-C3-C4 0°; C4-C5-O6-H19 179°; C7-C8-O9-C10 180°; C8-O9-C10-F11 -180° | 0.0
3: C1-O2-C3-C4 -179°; C4-C5-O6-H19 1°; C7-C8-O9-C10 180°; C8-O9-C10-F11 180° | 0.6
4: C1-O2-C3-C4 0°; C4-C5-O6-H19 -179°; C7-C8-O9-C10 1°; C8-O9-C10-F11 61° | 0.9
5: C1-O2-C3-C4 0°; C4-C5-O6-H19 -1°; C7-C8-O9-C10 171°; C8-O9-C10-F11 -176° | 2.6

COc1ccc(CN(C)C(=O)CC(=O)O)cc1:

1: C1-O2-C3-C4 180°; C5-C6-C7-N8 75°; C6-C7-N8-C9 70°; C7-N8-C10-O11 -5°; N8-C10-C12-C13 -178°; hydrogen bond O15-H···O11 1.64 Å | 0.0
2: C1-O2-C3-C4 -180°; C5-C6-C7-N8 -163°; C6-C7-N8-C9 81°; C7-N8-C10-O11 178°; N8-C10-C12-C13 169°; hydrogen bond O15-H···O11 1.64 Å | 0.7
3: C1-O2-C3-C4 -180°; C5-C6-C7-N8 56°; C6-C7-N8-C9 65°; C7-N8-C10-O11 179°; N8-C10-C12-C13 178°; hydrogen bond O15-H···O11 1.63 Å | 2.5
4: C1-O2-C3-C4 -178°; C5-C6-C7-N8 5°; C6-C7-N8-C9 -90°; C7-N8-C10-O11 -177°; N8-C10-C12-C13 -171°; hydrogen bond O15-H···O11 1.65 Å | 2.8
5: C1-O2-C3-C4 -179°; C5-C6-C7-N8 37°; C6-C7-N8-C9 -111°; C7-N8-C10-O11 -175°; N8-C10-C12-C13 159°; hydrogen bond O15-H···O11 1.66 Å | 4.1

Nc1ccc(C[C@@H](O)[C@@H](O)S)cc1:

1: H14-N1-C2-C3 -26°; C4-C5-C6-C7 105°; C5-C6-C7-O8 178°; C6-C7-O8-H21 179°; C6-C7-C9-O10 177° | 0.0
2: H14-N1-C2-C3 156°; C4-C5-C6-C7 101°; C5-C6-C7-O8 174°; C6-C7-O8-H21 64°; C6-C7-C9-O10 -180°; hydrogen bond O10-H···O8 2.20 Å | 3.7
3: H14-N1-C2-C3 155°; C4-C5-C6-C7 75°; C5-C6-C7-O8 -69°; C6-C7-O8-H21 171°; C6-C7-C9-O10 60° | 4.6
4: H14-N1-C2-C3 26°; C4-C5-C6-C7 79°; C5-C6-C7-O8 61°; C6-C7-O8-H21 -54°; C6-C7-C9-O10 173° | 5.2
5: H14-N1-C2-C3 28°; C4-C5-C6-C7 106°; C5-C6-C7-O8 72°; C6-C7-O8-H21 -178°; C6-C7-C9-O10 178° | 6.0

N#CCNc1cccc(Cc2ccccc2)c1:

1: C2-C3-N4-C5 57°; C3-N4-C5-C6 -164°; C8-C9-C10-C11 78°; C9-C10-C11-C12 56° | 0.0
2: C2-C3-N4-C5 61°; C3-N4-C5-C6 -165°; C8-C9-C10-C11 -118°; C9-C10-C11-C12 -119° | 0.2
3: C2-C3-N4-C5 61°; C3-N4-C5-C6 17°; C8-C9-C10-C11 -124°; C9-C10-C11-C12 60° | 1.8
4: C2-C3-N4-C5 60°; C3-N4-C5-C6 18°; C8-C9-C10-C11 126°; C9-C10-C11-C12 117° | 2.1
5: C2-C3-N4-C5 -83°; C3-N4-C5-C6 -161°; C8-C9-C10-C11 126°; C9-C10-C11-C12 110° | 3.3

COC(=O)[C@H]1C[C@@H](C#N)C1:

1: C1-O2-C3-O4 0°; O2-C3-C5-C6 129° | 0.0
2: C1-O2-C3-O4 1°; O2-C3-C5-C6 109° | 0.1
3: C1-O2-C3-O4 0°; O2-C3-C5-C6 -52° | 2.9
4: C1-O2-C3-O4 179°; O2-C3-C5-C6 175° | 33.3

COC#CCc1ccc(OC)cc1:

1: C4-C5-C6-C7 37°; C8-C9-O10-C11 -180° | 0.0
2: C4-C5-C6-C7 90°; C8-C9-O10-C11 0° | 1.8
3: C4-C5-C6-C7 90°; C8-C9-O10-C11 0° | 2.2
4: C4-C5-C6-C7 89°; C8-C9-O10-C11 0° | 2.4
5: C4-C5-C6-C7 89°; C8-C9-O10-C11 0° | 3.0